## Isomers, computed (isolated molecules, 298.15 K, ±0.2 kcal/mol)

### C12H20OS

isomer: ΔH relative to the lowest isomer listed (kcal/mol)
C1CC[C@H]2CS[C@@H]3CCCC[C@@]23OC1: 12.4
C1CC[C@H]2CS[C@H]3CCCC[C@]23OC1: 4.8
C1CC[C@H]2CS[C@H]3CCCC[C@@]23OC1: 1.8
C1CC[C@H]2CS[C@@H]3CCCC[C@]23OC1: 0.0

### C7H5F2NO

C=C/C=C(/C#N)C(=O)C(F)F: 3.2
C=C/C=C(\C#N)C(=O)C(F)F: 0.0